**Geometry, calculated (isolated molecules, Å, at the energy minimum)**

19
C8H8N2S
H -3.18 1.36 0.07
H 2.55 -0.90 1.05
C -1.34 0.26 0.16
C -2.25 -0.77 -2.18
C -2.55 0.63 -0.42
C -1.03 -1.22 -1.68
C 0.74 -1.15 0.04
H 0.96 -2.20 -0.12
C 1.66 -0.41 0.69
H -2.64 -1.17 -3.11
H -0.47 -1.97 -2.22
C -0.54 -0.68 -0.49
N -3.01 0.14 -1.57
H 3.91 2.07 3.20
N 2.32 1.75 1.66
S 3.39 0.94 2.71
H 0.92 1.60 0.24
C 1.60 1.04 0.87
H -1.05 0.67 1.11

Structure: S/N=C\C=C/c1ccncc1

27
C10H12FNO2S
F 1.46 0.22 -1.53
H 1.58 -2.28 -1.53
C 0.96 0.48 2.94
C 1.71 1.58 2.52
O -2.77 -0.44 1.01
C 0.23 1.92 0.65
H 2.58 1.88 3.10
N -0.74 -0.14 -2.26
C -1.40 -0.80 -1.16
H -0.99 0.81 -2.45
C 1.35 2.30 1.39
H 1.93 3.15 1.08
O -2.43 1.50 -0.53
C -0.50 0.81 1.07
H -0.08 2.47 -0.22
H 0.25 -2.62 -2.66
C -0.43 -1.90 -0.72
H -2.38 -1.19 -1.46
C 0.59 -1.96 -1.86
C -0.16 0.09 2.21
H 0.06 -1.62 0.21
H 1.24 -0.07 3.83
H 1.00 -0.39 -3.37
C 0.61 -0.54 -2.37
H -0.77 -0.74 2.52
S -1.93 0.33 0.15
H -0.95 -2.84 -0.56

Structure: O=S(=O)(c1ccccc1)[C@@H]1CC[C@H](F)N1

27
C10H16O
H 1.00 -1.64 -3.93
C 0.43 -0.01 1.73
C -1.29 1.00 -3.79
H -0.83 1.60 3.71
H 0.61 1.33 -2.95
H 1.25 -0.34 1.12
H -0.05 0.78 5.07
C -1.04 -0.02 -0.29
C -0.40 0.65 4.05
H 1.18 -2.39 -2.33
C -0.76 0.19 1.16
C 0.71 0.20 3.15
H -1.86 -0.74 -0.42
C -0.10 -0.66 -2.36
H -1.39 0.92 -0.73
C -0.23 0.65 -3.06
H -1.22 -0.08 4.06
C 1.10 -1.45 -2.86
H -1.02 -1.25 -2.51
H -2.14 0.34 -3.90
H 2.74 -0.33 2.97
H -1.61 0.52 1.75
H 2.01 -0.88 -2.69
C 1.95 -0.01 3.62
O 0.11 -0.48 -0.96
H -1.34 1.96 -4.30
H 2.19 0.15 4.67

Structure: C=C[C@@H](C)OC/C=C/C(=C)C

27
C10H16O
H 1.37 0.11 -0.36
C 0.30 -0.98 1.87
H -0.29 -1.54 2.59
H 2.14 1.90 2.37
H -2.31 -0.75 -3.20
H -1.28 1.27 2.39
H -1.48 1.51 -0.29
H -1.26 -0.76 -0.93
H -0.03 2.14 3.30
H -0.73 -1.08 -3.92
C 1.26 -0.97 -0.48
C 1.89 0.90 2.06
C -0.91 1.80 -1.17
H 0.20 -2.58 0.54
H -1.49 -2.28 -2.87
C -0.39 1.15 3.01
C -1.34 -1.22 -3.03
O 0.59 -1.28 -1.69
C 0.67 0.38 2.28
H -0.75 2.85 -1.34
H 2.26 -1.40 -0.59
H 2.67 0.31 1.59
H -0.69 0.62 3.91
C -0.66 -0.60 -1.83
C -0.44 0.88 -2.01
C 0.56 -1.57 0.70
H 0.14 1.17 -2.88

Structure: C=C[C@@H](C)OC/C=C\C(=C)C

19
C8H9NS
N 1.19 -0.42 0.19
C -1.17 -0.68 0.50
H -0.14 -0.74 2.45
H -1.96 -0.93 2.57
H -2.27 1.92 -0.29
C -0.99 -2.11 0.95
C -0.21 1.09 -1.03
C -0.03 0.01 -0.14
H 3.06 1.62 -1.72
S -1.80 1.70 -1.52
H -2.14 -0.41 0.13
H -0.01 -2.54 0.77
C 2.17 1.19 -1.29
C 2.26 0.15 -0.37
C 0.91 1.67 -1.61
C -1.06 -1.02 1.97
H 3.22 -0.24 -0.08
H -1.83 -2.76 0.83
H 0.79 2.50 -2.30

Structure: Sc1cccnc1C1CC1

42
C14H18ClN5O3S
H 0.65 2.82 -2.37
N -2.39 -0.41 1.57
C 1.89 -3.48 -1.10
O 2.15 0.38 0.52
C 0.69 -2.22 0.57
C 1.34 2.64 -1.55
H -0.69 3.24 1.93
C -2.09 1.85 1.65
H 2.23 -5.80 -3.33
H 1.44 2.97 0.57
H -0.31 4.82 -1.12
C 0.71 -4.10 -1.50
N -1.33 2.94 1.20
C -3.17 1.55 2.45
H -0.38 0.25 -0.62
S 0.97 0.31 1.31
C -0.44 0.81 0.31
C 0.43 4.63 -0.34
C -1.67 0.62 1.13
H 0.05 5.04 0.59
H 2.26 3.19 -1.76
H -1.44 -2.53 0.62
C -0.50 -2.81 0.16
Cl -1.96 -4.49 -1.35
H -0.16 -5.08 -3.02
H 2.81 -3.73 -1.60
C 1.89 -2.55 -0.06
H -3.83 2.14 3.06
O 0.88 1.00 2.56
H 2.80 -2.08 0.25
C -0.48 -3.75 -0.85
N 0.70 -5.11 -2.48
C 0.73 3.14 -0.24
N 0.69 -1.28 1.64
H -0.12 -1.36 2.25
H -4.00 -0.37 2.81
N -3.29 0.19 2.38
O 1.77 -4.96 -3.40
H -1.21 2.44 -0.81
C -0.55 2.37 0.06
H 1.59 1.59 -1.51
H 1.34 5.17 -0.61

Structure: CC(C)[C@@H]1Nc2c[nH]nc2[C@@H]1S(=O)(=O)Nc1ccc(NO)c(Cl)c1